## Electron affinities of radicals, calculated (isolated molecules, 298.15 K, from a machine-learned potential, ±0.02 eV)

radical	anion	electron affinity (eV)
C[Si](C)(C)C1NCC2[N]CCC2O1	C[Si](C)(C)C1NCC2[N-]CCC2O1	0.989
C[Si](C)(C)C1[N]CC2NCCC2O1	C[Si](C)(C)C1[N-]CC2NCCC2O1	1.438
COCNC(=O)[CH]c1ccccc1	COCNC(=O)[CH-]c1ccccc1	2.009
COC[N]C(=O)Cc1ccccc1	COC[N-]C(=O)Cc1ccccc1	3.009